# Calculated conformers of C#CCCOC(=O)/C=C\c1ccc(F)cc1 (gas phase, atoms numbered as in the SMILES, hydrogens last, ±0.1 kcal/mol)

conformer: shape | energy above the lowest (kcal/mol)
- 1: C2-C3-C4-O5 174°; C3-C4-O5-C6 82°; C4-O5-C6-O7 0°; O5-C6-C8-C9 -177°; C8-C9-C10-C11 -2° | 0.00
- 2: C2-C3-C4-O5 -179°; C3-C4-O5-C6 180°; C4-O5-C6-O7 0°; O5-C6-C8-C9 -177°; C8-C9-C10-C11 -3° | 0.19
- 3: C2-C3-C4-O5 -180°; C3-C4-O5-C6 -177°; C4-O5-C6-O7 0°; O5-C6-C8-C9 -171°; C8-C9-C10-C11 -11° | 0.25
- 4: C2-C3-C4-O5 60°; C3-C4-O5-C6 80°; C4-O5-C6-O7 1°; O5-C6-C8-C9 -179°; C8-C9-C10-C11 2° | 0.37
- 5: C2-C3-C4-O5 -179°; C3-C4-O5-C6 175°; C4-O5-C6-O7 6°; O5-C6-C8-C9 43°; C8-C9-C10-C11 39° | 0.92